Calculated reaction energies (isolated molecules, 298.15 K, ±2 to 5 kJ/mol)

reaction: type | reaction enthalpy (kJ/mol) | Gibbs energy of reaction (kJ/mol)
[N-]=[N+]=NCC(=O)Cc1ccccc1 + hydrogen, [H][H] ⇌ [N-]=[N+]=NCC(O)Cc1ccccc1: hydrogenation of the C=O bond | -74 | -35
[N-]=[N+]=NCC(=O)Cc1ccccc1 + methane, C ⇌ ethylbenzene, CCc1ccccc1 + [N-]=[N+]=NCC=O: exchange of groups with methane | 43 | 33
C#CC(C=C)OC=CCO + water, O ⇌ C#CC(C=C)OC(O)CCO: addition of water to the C=C bond | -74 | -25
C#CC(C=C)OC=CCO + methane, C ⇌ C#CC(C)OC=CCO + ethylene, C=C: exchange of groups with methane | 16 | 10
CC(=O)Nc1ccc2ccc(OC(C)=O)nc2c1 + chlorine, ClCl ⇌ CC(=O)Nc1ccc2ccc(OC(=O)CCl)nc2c1 + hydrogen chloride, Cl: chlorination of a saturated carbon | -95 | -91
CC(=O)Nc1ccc2ccc(OC(C)=O)nc2c1 + nitric acid, O[N+](=O)[O-] ⇌ CC(=O)Nc1cc2nc(OC(C)=O)ccc2cc1[N+](=O)[O-] + water, O: nitration of the aromatic ring with nitric acid | -119 | -111
CS(=O)c1cnc[nH]1 + chlorine, ClCl ⇌ CS(=O)c1[nH]cnc1Cl + hydrogen chloride, Cl: chlorination of the aromatic ring | -118 | -115
CS(=O)c1cnc[nH]1 + nitric acid, O[N+](=O)[O-] ⇌ CS(=O)c1cnc([N+](=O)[O-])[nH]1 + water, O: nitration of the aromatic ring with nitric acid | -102 | -96
ON=CCCF + chlorine, ClCl ⇌ ON=CCC(F)Cl + hydrogen chloride, Cl: chlorination of a saturated carbon | -129 | -126
ON=CCCF + chlorine, ClCl ⇌ ON=CC(Cl)CF + hydrogen chloride, Cl: chlorination of a saturated carbon | -114 | -112
NCCC(=O)Nc1cccc(Cl)c1 + water, O ⇌ NCCC(=O)O + Nc1cccc(Cl)c1: hydrolysis of the C(=O)-N bond | 14 | 6
NCCC(=O)Nc1cccc(Cl)c1 + chlorine, ClCl ⇌ NCCC(=O)Nc1cccc(Cl)c1Cl + hydrogen chloride, Cl: chlorination of the aromatic ring | -114 | -111
NC(=O)CC#CCCO + chlorine, ClCl ⇌ NC(=O)C(Cl)C#CCCO + hydrogen chloride, Cl: chlorination of a saturated carbon | -101 | -97
NC(=O)CC#CCCO + chlorine, ClCl ⇌ NC(=O)CC#CCC(O)Cl + hydrogen chloride, Cl: chlorination of a saturated carbon | -144 | -141
CC(=O)c1ccc(S(C)(=O)=O)c([N+](=O)[O-])c1 + methanol, CO ⇌ COC(C)(O)c1ccc(S(C)(=O)=O)c([N+](=O)[O-])c1: addition of methanol to the carbonyl group | -39 | 16
CC(=O)c1ccc(S(C)(=O)=O)c([N+](=O)[O-])c1 + nitric acid, O[N+](=O)[O-] ⇌ CC(=O)c1cc([N+](=O)[O-])c(S(C)(=O)=O)cc1[N+](=O)[O-] + water, O: nitration of the aromatic ring with nitric acid | -86 | -81